Calculated positions (Å), displacements from the relaxed shape (Å), forces (eV/Å, ±0.009) and work on the way back, half of force times distance (eV), distorted molecules. Atoms in the order of the SMILES, hydrogens last

**COCCC(=N)[SiH3]**

18
positions, displacements, forces, work
C -0.57 0.59 2.27 0.01 -0.05 -0.03 -1.83 0.64 2.57 0.06
O -0.32 0.79 0.95 0.02 -0.05 0.03 0.43 0.69 -1.61 0.04
C -1.31 0.30 0.09 0.01 0.06 -0.02 0.42 -4.80 3.78 0.18
C -0.80 0.27 -1.24 0.03 -0.06 0.08 -1.28 3.58 -4.04 0.29
C 0.44 -0.48 -1.48 0.01 -0.01 0.06 0.19 -0.08 0.55 -0.02
N 0.46 -1.21 -2.51 -0.03 -0.02 0.08 1.47 -1.64 -1.44 0.06
Si 1.85 -0.43 -0.27 -0.01 -0.01 0.02 1.40 2.29 -1.26 0.03
H -1.56 1.07 2.61 -0.01 0.00 0.02 1.20 -0.78 -0.66 0.01
H -0.59 -0.47 2.61 -0.01 -0.05 0.07 0.16 0.53 -0.55 0.03
H 0.19 1.15 2.80 -0.02 0.01 -0.04 0.29 -0.21 0.26 0.01
H -1.42 -0.87 0.49 0.04 -0.06 0.09 -0.24 2.32 -1.10 0.12
H -2.25 0.74 0.27 0.03 -0.01 0.03 -1.10 0.82 -0.13 0.02
H -1.58 -0.07 -2.02 0.01 -0.05 0.00 1.21 0.57 1.34 0.01
H -0.57 1.44 -1.48 0.06 0.06 0.06 -0.38 -2.49 0.19 0.08
H 1.39 -1.72 -2.62 0.01 -0.04 0.02 -1.38 0.88 0.29 0.02
H 2.90 -1.15 -1.01 -0.04 0.02 -0.04 0.14 -0.03 0.10 0.01
H 1.52 -1.12 0.87 -0.01 0.02 -0.09 -0.40 -1.09 1.89 0.09
H 2.32 1.02 0.03 -0.01 0.08 0.03 -0.32 -1.20 -0.19 0.05

Sum of the work: 1.11 eV. Energy above the relaxed shape: 1.17 eV

**C#CCC(=O)CC(=O)c1ccc(C)cc1**

27
positions, displacements, forces, work
C -2.07 2.52 -1.83 0.00 0.00 0.00 -0.01 -0.01 0.00 0.00
C -2.88 1.69 -1.50 0.00 0.00 0.00 0.01 0.02 -0.01 0.00
C -3.84 0.67 -1.08 0.00 0.00 0.00 0.01 -0.04 -0.01 0.00
C -3.56 0.08 0.30 0.00 0.00 0.00 0.05 0.03 -0.03 0.00
O -4.46 -0.38 0.96 0.00 0.00 0.00 -0.04 -0.02 0.03 0.00
C -2.13 0.08 0.80 0.00 0.00 0.00 -0.01 -0.03 0.01 0.00
C -1.21 -0.69 -0.12 0.00 0.00 0.00 0.00 0.00 0.01 0.00
O -1.67 -1.38 -1.01 0.00 0.00 0.00 -0.01 -0.01 -0.01 0.00
C 0.26 -0.61 0.11 0.00 0.00 0.00 0.04 0.00 0.00 0.00
C 1.11 -1.30 -0.75 0.00 0.00 0.00 0.01 0.02 0.04 0.00
C 2.48 -1.25 -0.57 0.00 0.00 0.00 -0.06 -0.01 0.01 0.00
C 3.04 -0.51 0.47 0.00 0.00 0.00 0.07 0.01 -0.09 0.00
C 4.53 -0.48 0.68 0.00 0.00 0.00 1.11 -0.06 -2.10 0.00
C 2.19 0.18 1.33 0.00 0.00 0.00 -0.01 0.00 0.00 0.00
C 0.81 0.13 1.16 0.00 0.00 0.00 0.01 -0.01 0.00 0.00
H -1.36 3.25 -2.14 0.00 0.00 0.00 0.00 0.00 0.00 0.00
H -4.85 1.07 -1.06 0.00 0.00 0.00 -0.02 0.00 0.00 0.00
H -3.81 -0.17 -1.77 0.00 0.00 0.00 0.00 0.02 0.02 0.00
H -1.78 1.11 0.88 0.00 0.00 0.00 0.01 0.01 0.00 0.00
H -2.11 -0.36 1.80 0.00 0.00 0.00 0.00 0.01 -0.02 0.00
H 0.67 -1.87 -1.56 0.00 0.00 0.00 -0.01 -0.01 -0.02 0.00
H 3.13 -1.78 -1.26 0.00 0.00 0.00 0.02 0.00 -0.01 0.00
H 5.11 -0.51 -0.37 0.05 0.00 -0.09 -1.27 0.07 2.34 0.14
H 4.85 -1.34 1.26 0.00 0.00 0.00 0.05 -0.02 -0.09 0.00
H 4.83 0.42 1.21 0.00 0.00 0.00 0.05 0.02 -0.08 0.00
H 2.60 0.76 2.14 0.00 0.00 0.00 0.00 0.00 0.00 0.00
H 0.17 0.67 1.84 0.00 0.00 0.00 0.01 0.00 -0.01 0.00

Sum of the work: 0.14 eV. Energy above the relaxed shape: 0.16 eV

**CC(=O)C/C=C\c1cccc(S(C)(=O)=O)c1**

30
positions, displacements, forces, work
C 1.40 -1.96 -2.52 0.00 0.00 0.00 -0.03 0.00 0.00 0.00
C 0.95 -2.44 -1.17 0.00 0.00 0.00 0.05 -0.01 0.06 0.00
O 1.73 -2.80 -0.32 0.00 0.00 0.00 -0.02 0.00 -0.01 0.00
C -0.55 -2.42 -0.93 0.00 0.00 0.00 -0.21 0.05 -0.01 0.00
C -0.95 -2.71 0.48 0.00 0.00 0.00 0.29 0.03 -0.47 0.00
C -1.28 -1.81 1.41 0.00 0.00 0.00 -1.19 -6.42 2.09 0.00
C -1.57 -0.54 1.44 -0.31 -0.19 0.21 9.37 6.55 -7.37 2.85
C -2.28 0.44 1.77 0.00 0.00 0.00 -5.65 1.02 3.58 0.00
C -2.30 1.82 1.59 0.00 0.00 0.00 1.27 1.54 -0.95 0.00
C -1.29 2.45 0.86 0.00 0.00 0.00 -1.63 0.19 0.98 0.00
C -0.27 1.66 0.34 0.00 0.00 0.00 0.56 -2.26 0.01 0.00
S 1.03 2.41 -0.59 0.00 0.00 0.00 0.11 -0.10 -0.06 0.00
C 2.33 2.63 0.59 0.00 0.00 0.00 0.03 0.05 -0.02 0.00
O 1.48 1.46 -1.56 0.00 0.00 0.00 0.04 0.03 -0.02 0.00
O 0.59 3.71 -1.00 0.00 0.00 0.00 -0.02 0.02 -0.01 0.00
C -0.23 0.29 0.53 0.00 0.00 0.00 -2.11 -0.08 1.04 0.00
H 2.43 -2.25 -2.70 0.00 0.00 0.00 0.01 -0.01 0.00 0.00
H 0.76 -2.33 -3.31 0.00 0.00 0.00 0.01 0.01 0.00 0.00
H 1.34 -0.86 -2.53 0.00 0.00 0.00 -0.01 0.01 0.00 0.00
H -0.98 -3.17 -1.60 0.00 0.00 0.00 0.00 0.00 0.00 0.00
H -0.93 -1.46 -1.27 0.00 0.00 0.00 0.01 0.02 -0.01 0.00
H -0.98 -3.76 0.76 0.00 0.00 0.00 0.24 0.11 0.12 0.00
H -1.61 -2.17 2.38 0.00 0.00 0.00 0.15 -1.31 0.30 0.00
H -3.07 -0.03 2.33 0.00 0.00 0.00 -1.26 0.90 0.62 0.00
H -3.11 2.41 2.00 0.00 0.00 0.00 0.02 -0.14 -0.01 0.00
H -1.30 3.51 0.67 0.00 0.00 0.00 -0.03 0.00 0.02 0.00
H 3.15 3.09 0.05 0.00 0.00 0.00 -0.01 0.00 0.01 0.00
H 2.61 1.66 0.98 0.00 0.00 0.00 -0.01 -0.02 0.00 0.00
H 1.98 3.29 1.38 0.00 0.00 0.00 0.01 -0.01 0.00 0.00
H 0.60 -0.28 0.15 0.00 0.00 0.00 0.03 -0.18 0.09 0.00

Sum of the work: 2.85 eV. Energy above the relaxed shape: 3.68 eV

**CN(/C=C/Br)C[SiH3]**

17
positions, displacements, forces, work
C 1.55 0.10 0.47 -0.01 0.00 0.01 1.26 -0.01 -1.61 0.01
N 0.60 -0.13 -0.57 0.02 -0.01 0.00 -0.46 1.02 -0.63 0.01
C -0.06 1.01 -1.05 0.03 0.03 0.01 -0.94 -1.33 -0.65 0.04
C 0.16 2.27 -0.71 -0.02 0.01 0.03 -0.50 0.17 -0.78 0.01
Br -0.70 3.70 -1.62 0.01 0.04 0.02 0.03 -0.20 0.12 0.00
C -0.24 -1.31 -0.45 -0.02 0.03 -0.01 1.40 -1.69 1.24 0.05
Si -1.40 -1.40 1.08 -0.01 0.01 0.02 0.79 -0.05 -0.48 0.01
H 2.33 0.79 0.08 0.01 0.00 -0.01 -0.54 -0.27 0.34 0.00
H 1.12 0.49 1.34 -0.01 -0.03 -0.04 -0.63 0.75 1.49 0.04
H 2.05 -0.82 0.70 0.00 0.02 0.00 0.24 -0.58 0.20 0.01
H -0.86 0.77 -1.77 0.00 0.01 0.02 0.53 0.22 0.36 0.00
H 0.89 2.58 -0.03 -0.02 -0.01 -0.01 0.93 0.53 0.95 0.02
H -0.81 -1.46 -1.34 0.01 0.00 0.01 -0.47 0.12 -0.69 0.01
H 0.47 -2.22 -0.43 0.01 -0.02 -0.02 -1.05 1.24 0.08 0.02
H -0.61 -1.43 2.34 0.01 -0.03 0.02 -0.15 0.09 -0.13 0.00
H -2.28 -0.24 1.02 0.02 0.00 -0.01 -0.23 0.19 0.16 0.00
H -2.15 -2.65 0.97 0.02 0.00 -0.02 -0.21 -0.18 0.04 0.00

Sum of the work: 0.22 eV. Energy above the relaxed shape: 0.22 eV

**O=C1[C@@H](Cc2ccccc2)CC[C@@H]1F**

27
positions, displacements, forces, work
O 2.30 1.69 0.26 -0.10 0.12 -0.08 4.58 4.29 6.08 0.21
C 1.79 1.02 -0.48 0.03 0.03 0.01 -4.75 -3.35 -5.20 0.15
C 1.60 -0.50 -0.52 0.06 0.02 0.07 -2.23 0.71 -0.85 0.09
C 1.15 -1.16 0.76 0.03 -0.02 0.01 -0.41 -2.17 1.18 -0.02
C -0.23 -0.69 1.08 0.01 0.00 -0.14 -0.95 3.61 3.81 0.27
C -1.41 -1.35 1.10 -0.04 0.10 0.14 5.21 -7.34 -5.88 0.88
C -2.64 -1.01 1.35 -0.01 0.01 -0.01 -5.88 2.77 3.72 -0.02
C -2.77 0.14 2.14 0.00 -0.06 0.12 2.62 1.43 -1.88 0.16
C -1.51 1.00 2.31 0.14 0.03 0.02 -10.61 1.70 3.31 0.68
C -0.43 0.62 1.81 -0.04 0.09 -0.08 9.50 -3.39 -2.65 0.24
C 0.52 -0.54 -1.73 -0.06 0.14 0.05 2.36 -7.95 0.22 0.62
C 0.93 0.41 -2.68 0.04 -0.11 0.00 -1.64 6.97 -1.57 0.42
C 1.01 1.69 -1.66 -0.03 0.04 0.01 0.22 -5.24 0.77 0.10
F 1.64 2.72 -2.06 -0.07 -0.03 0.08 2.10 3.52 -1.70 0.19
H 2.55 -0.87 -0.78 0.03 0.05 0.08 0.95 -0.74 -0.90 0.04
H 1.86 -0.96 1.61 -0.02 -0.09 0.12 -0.70 0.24 -0.77 0.05
H 1.10 -2.35 0.78 -0.03 -0.12 0.13 0.23 2.33 -0.77 0.19
H -1.32 -2.41 0.49 -0.05 -0.01 0.04 -0.21 2.13 1.60 -0.03
H -3.58 -1.61 1.21 -0.08 0.02 0.05 1.46 0.36 -0.24 0.06
H -3.76 0.53 2.27 -0.01 0.00 -0.06 -0.46 0.41 0.76 0.02
H -1.70 1.97 2.87 0.05 0.06 0.06 0.71 -1.42 -0.66 0.04
H 0.53 1.10 2.16 0.05 -0.03 0.05 -1.12 -0.08 -0.97 0.05
H 0.71 -1.64 -2.29 -0.01 -0.01 0.00 -0.45 2.23 1.50 0.01
H -0.52 -0.67 -1.54 -0.07 -0.04 -0.11 -0.34 0.81 0.76 0.05
H 0.06 0.78 -3.37 -0.06 0.06 0.05 1.93 -1.32 0.40 0.09
H 1.94 0.34 -3.14 0.10 -0.05 0.05 -0.95 -0.27 0.13 0.04
H 0.09 2.00 -1.20 0.04 0.03 0.11 -1.19 -0.25 -0.20 0.04

Sum of the work: 4.63 eV. Energy above the relaxed shape: 4.89 eV